# Enthalpies of homolysis of CB(C)CC=O (calculated, isolated molecules, 298.15 K, ±1.8 kJ/mol)

bond: radicals formed; enthalpy of homolysis (kJ/mol)
C-C: [CH2]B(C)C + [CH]=O; 327.9
C-H: CB(C)C[C]=O + [H]; 369.5
C-H: CB(C)[CH]C=O + [H]; 382.5
C-H: [CH2]B(C)CC=O + [H]; 401.1
C-B: C[B]C + [CH2]C=O; 404.1
C-B: [CH3] + C[B]CC=O; 434.5